Acidities, calculated (gas phase, 298.15 K, ±0.5 kcal/mol)

OB(O)N(O)c1nnno1:

| ion formed | atom | deprotonation enthalpy (kcal/mol) |
| --- | --- | --- |
| [O-]B(O)N(O)c1nnno1 | O | 328.1 |
| [O-]N(B(O)O)c1nnno1 | O | 340.5 |

OB(O)N1CCC1:

| ion formed | atom | deprotonation enthalpy (kcal/mol) |
| --- | --- | --- |
| [O-]B(O)N1CCC1 | O | 362.2 |

OB(O)N1CCCC1:

| ion formed | atom | deprotonation enthalpy (kcal/mol) |
| --- | --- | --- |
| [O-]B(O)N1CCCC1 | O | 362.9 |

OB(O)N1CCCSC1:

| ion formed | atom | deprotonation enthalpy (kcal/mol) |
| --- | --- | --- |
| [O-]B(O)N1CCCSC1 | O | 354.0 |